Effects of one substituent, calculated (isolated molecules, 298.15 K, ±0.6 kcal/mol)

Bond dissociation enthalpy:

| substituent | molecule | product | bond dissociation enthalpy (kcal/mol) |
| --- | --- | --- | --- |
| mercapto | CC(C)c1cc2cccc(S)c2[nH]1 | CC(C)c1cc2[c]ccc(S)c2[nH]1 + [H] | 113.1 |
| methyl | Cc1cccc2cc(C(C)C)[nH]c12 | Cc1cc[c]c2cc(C(C)C)[nH]c12 + [H] | 113.9 |
| nitro | CC(C)c1cc2cccc([N+](=O)[O-])c2[nH]1 | CC(C)c1cc2[c]ccc([N+](=O)[O-])c2[nH]1 + [H] | 113.3 |
| methylthio | CSc1cccc2cc(C(C)C)[nH]c12 | CSc1cc[c]c2cc(C(C)C)[nH]c12 + [H] | 113.0 |
| vinyl | C=Cc1cccc2cc(C(C)C)[nH]c12 | C=Cc1cc[c]c2cc(C(C)C)[nH]c12 + [H] | 113.1 |
| phenyl | CC(C)c1cc2cccc(-c3ccccc3)c2[nH]1 | CC(C)c1cc2[c]ccc(-c3ccccc3)c2[nH]1 + [H] | 113.2 |
| tert-butyl | CC(C)c1cc2cccc(C(C)(C)C)c2[nH]1 | CC(C)c1cc2[c]ccc(C(C)(C)C)c2[nH]1 + [H] | 113.2 |
| acetamido | CC(=O)Nc1cccc2cc(C(C)C)[nH]c12 | CC(=O)Nc1cc[c]c2cc(C(C)C)[nH]c12 + [H] | 113.6 |
| fluoro | CC(C)c1cc2cccc(F)c2[nH]1 | CC(C)c1cc2[c]ccc(F)c2[nH]1 + [H] | 113.9 |
| acetoxy | CC(=O)Oc1cccc2cc(C(C)C)[nH]c12 | CC(=O)Oc1cc[c]c2cc(C(C)C)[nH]c12 + [H] | 113.6 |
| hydroxy | CC(C)c1cc2cccc(O)c2[nH]1 | CC(C)c1cc2[c]ccc(O)c2[nH]1 + [H] | 113.8 |
| dimethylamino | CC(C)c1cc2cccc(N(C)C)c2[nH]1 | CC(C)c1cc2[c]ccc(N(C)C)c2[nH]1 + [H] | 113.4 |
| methoxycarbonyl | COC(=O)c1cccc2cc(C(C)C)[nH]c12 | COC(=O)c1cc[c]c2cc(C(C)C)[nH]c12 + [H] | 112.8 |
| trifluoromethyl | CC(C)c1cc2cccc(C(F)(F)F)c2[nH]1 | CC(C)c1cc2[c]ccc(C(F)(F)F)c2[nH]1 + [H] | 113.2 |
| carboxy | CC(C)c1cc2cccc(C(=O)O)c2[nH]1 | CC(C)c1cc2[c]ccc(C(=O)O)c2[nH]1 + [H] | 112.8 |
| carbamoyl | CC(C)c1cc2cccc(C(N)=O)c2[nH]1 | CC(C)c1cc2[c]ccc(C(N)=O)c2[nH]1 + [H] | 112.9 |
| chloro | CC(C)c1cc2cccc(Cl)c2[nH]1 | CC(C)c1cc2[c]ccc(Cl)c2[nH]1 + [H] | 112.8 |
| acetyl | CC(=O)c1cccc2cc(C(C)C)[nH]c12 | CC(=O)c1cc[c]c2cc(C(C)C)[nH]c12 + [H] | 112.8 |
| ethyl | CCc1cccc2cc(C(C)C)[nH]c12 | CCc1cc[c]c2cc(C(C)C)[nH]c12 + [H] | 113.1 |
| aminomethyl | CC(C)c1cc2cccc(CN)c2[nH]1 | CC(C)c1cc2[c]ccc(CN)c2[nH]1 + [H] | 112.9 |
| bromo | CC(C)c1cc2cccc(Br)c2[nH]1 | CC(C)c1cc2[c]ccc(Br)c2[nH]1 + [H] | 112.7 |
| ethynyl | C#Cc1cccc2cc(C(C)C)[nH]c12 | C#Cc1cc[c]c2cc(C(C)C)[nH]c12 + [H] | 113.1 |
| methylsulfonyl | CC(C)c1cc2cccc(S(C)(=O)=O)c2[nH]1 | CC(C)c1cc2[c]ccc(S(C)(=O)=O)c2[nH]1 + [H] | 113.0 |
| amino | CC(C)c1cc2cccc(N)c2[nH]1 | CC(C)c1cc2[c]ccc(N)c2[nH]1 + [H] | 113.7 |
| H | CC(C)c1cc2ccccc2[nH]1 | CC(C)c1cc2[c]cccc2[nH]1 + [H] | 112.9 |
| cyano | CC(C)c1cc2cccc(C#N)c2[nH]1 | CC(C)c1cc2[c]ccc(C#N)c2[nH]1 + [H] | 113.2 |
| methoxy | COc1cccc2cc(C(C)C)[nH]c12 | COc1cc[c]c2cc(C(C)C)[nH]c12 + [H] | 113.8 |
| formyl | CC(C)c1cc2cccc(C=O)c2[nH]1 | CC(C)c1cc2[c]ccc(C=O)c2[nH]1 + [H] | 112.8 |
| isopropyl | CC(C)c1cc2cccc(C(C)C)c2[nH]1 | CC(C)c1cc2[c]ccc(C(C)C)c2[nH]1 + [H] | 113.1 |
| hydroxymethyl | CC(C)c1cc2cccc(CO)c2[nH]1 | CC(C)c1cc2[c]ccc(CO)c2[nH]1 + [H] | 113.0 |
| cyclopropyl | CC(C)c1cc2cccc(C3CC3)c2[nH]1 | CC(C)c1cc2[c]ccc(C3CC3)c2[nH]1 + [H] | 113.1 |

Imine formation with methylamine with CN:

| substituent | molecule | product | reaction enthalpy (kcal/mol) |
| --- | --- | --- | --- |
| dimethylphosphoryl | CP(C)(=O)CC(=O)CC(F)(F)F | CN=C(CC(F)(F)F)CP(C)(C)=O + O | -2.3 |
| phosphono | O=C(CC(F)(F)F)CP(=O)(O)O | CN=C(CC(F)(F)F)CP(=O)(O)O + O | -4.4 |
| dimethylamino | CN(C)CC(=O)CC(F)(F)F | CN=C(CN(C)C)CC(F)(F)F + O | -2.5 |
| tert-butyl | CC(C)(C)CC(=O)CC(F)(F)F | CN=C(CC(C)(C)C)CC(F)(F)F + O | -1.2 |
| mercapto | O=C(CS)CC(F)(F)F | CN=C(CS)CC(F)(F)F + O | -2.7 |
| methoxycarbonyl | COC(=O)CC(=O)CC(F)(F)F | CN=C(CC(=O)OC)CC(F)(F)F + O | -2.1 |
| bromo | O=C(CBr)CC(F)(F)F | CN=C(CBr)CC(F)(F)F + O | -3.9 |
| chloro | O=C(CCl)CC(F)(F)F | CN=C(CCl)CC(F)(F)F + O | -3.8 |
| acetoxy | CC(=O)OCC(=O)CC(F)(F)F | CN=C(COC(C)=O)CC(F)(F)F + O | -2.2 |
| methyl | CCC(=O)CC(F)(F)F | CCC(CC(F)(F)F)=NC + O | -0.5 |
| 2-furyl | O=C(Cc1ccco1)CC(F)(F)F | CN=C(Cc1ccco1)CC(F)(F)F + O | -2.1 |
| isopropyl | CC(C)CC(=O)CC(F)(F)F | CN=C(CC(C)C)CC(F)(F)F + O | -1.4 |
| hydroxy | O=C(CO)CC(F)(F)F | CN=C(CO)CC(F)(F)F + O | -3.3 |
| H | CC(=O)CC(F)(F)F | CN=C(C)CC(F)(F)F + O | -1.9 |
| phenyl | O=C(Cc1ccccc1)CC(F)(F)F | CN=C(Cc1ccccc1)CC(F)(F)F + O | -1.9 |
| sulfooxy | O=C(COS(=O)(=O)O)CC(F)(F)F | CN=C(COS(=O)(=O)O)CC(F)(F)F + O | -6.6 |
| trifluoromethyl | O=C(CC(F)(F)F)CC(F)(F)F | CN=C(CC(F)(F)F)CC(F)(F)F + O | -3.7 |
| methylsulfonyl | CS(=O)(=O)CC(=O)CC(F)(F)F | CN=C(CC(F)(F)F)CS(C)(=O)=O + O | -4.3 |
| methoxy | COCC(=O)CC(F)(F)F | CN=C(COC)CC(F)(F)F + O | -2.5 |
| methylthio | CSCC(=O)CC(F)(F)F | CN=C(CSC)CC(F)(F)F + O | -2.3 |
| vinyl | C=CCC(=O)CC(F)(F)F | C=CCC(CC(F)(F)F)=NC + O | -2.4 |
| cyclopropyl | O=C(CC1CC1)CC(F)(F)F | CN=C(CC1CC1)CC(F)(F)F + O | -1.7 |
| cyano | N#CCC(=O)CC(F)(F)F | CN=C(CC#N)CC(F)(F)F + O | -3.6 |
| amino | NCC(=O)CC(F)(F)F | CN=C(CN)CC(F)(F)F + O | -1.4 |
| ethyl | CCCC(=O)CC(F)(F)F | CCCC(CC(F)(F)F)=NC + O | -1.0 |
| fluoro | O=C(CF)CC(F)(F)F | CN=C(CF)CC(F)(F)F + O | -2.9 |
| ethynyl | C#CCC(=O)CC(F)(F)F | C#CCC(CC(F)(F)F)=NC + O | -2.4 |
| carboxy | O=C(O)CC(=O)CC(F)(F)F | CN=C(CC(=O)O)CC(F)(F)F + O | -2.5 |
| benzyl | O=C(CCc1ccccc1)CC(F)(F)F | CN=C(CCc1ccccc1)CC(F)(F)F + O | -1.9 |
| aminomethyl | NCCC(=O)CC(F)(F)F | CN=C(CCN)CC(F)(F)F + O | -0.2 |
| carbamoyl | NC(=O)CC(=O)CC(F)(F)F | CN=C(CC(N)=O)CC(F)(F)F + O | -2.7 |

Proton affinity:

| substituent | molecule | product | proton affinity (kcal/mol) |
| --- | --- | --- | --- |
| acetyl | CSCOC(=O)C(N)C(C)=O | CSCOC(=O)C([NH3+])C(C)=O | 222.8 |
| ethyl | CCC(N)C(=O)OCSC | CCC([NH3+])C(=O)OCSC | 221.8 |
| fluoro | CSCOC(=O)C(N)F | CSCOC(=O)C([NH3+])F | 204.1 |
| ethynyl | C#CC(N)C(=O)OCSC | C#CC([NH3+])C(=O)OCSC | 216.6 |
| bromo | CSCOC(=O)C(N)Br | CSCOC(=O)C([NH3+])Br | 206.4 |
| methylthio | CSCOC(=O)C(N)SC | CSCOC(=O)C([NH3+])SC | 215.6 |
| dimethylamino | CSCOC(=O)C(N)N(C)C | CSCOC(=O)C([NH3+])N(C)C | 223.1 |
| isopropyl | CSCOC(=O)C(N)C(C)C | CSCOC(=O)C([NH3+])C(C)C | 222.8 |
| trifluoromethyl | CSCOC(=O)C(N)C(F)(F)F | CSCOC(=O)C([NH3+])C(F)(F)F | 207.4 |
| methyl | CSCOC(=O)C(C)N | CSCOC(=O)C(C)[NH3+] | 220.0 |
| chloro | CSCOC(=O)C(N)Cl | CSCOC(=O)C([NH3+])Cl | 206.2 |
| hydroxymethyl | CSCOC(=O)C(N)CO | CSCOC(=O)C([NH3+])CO | 221.5 |
| benzyl | CSCOC(=O)C(N)Cc1ccccc1 | CSCOC(=O)C([NH3+])Cc1ccccc1 | 225.7 |
| acetoxy | CSCOC(=O)C(N)OC(C)=O | CSCOC(=O)C([NH3+])OC(C)=O | 214.5 |
| carboxy | CSCOC(=O)C(N)C(=O)O | CSCOC(=O)C([NH3+])C(=O)O | 216.7 |
| acetamido | CSCOC(=O)C(N)NC(C)=O | CSCOC(=O)C([NH3+])NC(C)=O | 222.9 |
| methoxycarbonyl | COC(=O)C(N)C(=O)OCSC | COC(=O)C([NH3+])C(=O)OCSC | 221.7 |
| aminomethyl | CSCOC(=O)C(N)CN | CSCOC(=O)C([NH3+])CN | 228.1 |
| vinyl | C=CC(N)C(=O)OCSC | C=CC([NH3+])C(=O)OCSC | 220.8 |
| cyclopropyl | CSCOC(=O)C(N)C1CC1 | CSCOC(=O)C([NH3+])C1CC1 | 223.1 |
| mercapto | CSCOC(=O)C(N)S | CSCOC(=O)C([NH3+])S | 214.0 |
| phenyl | CSCOC(=O)C(N)c1ccccc1 | CSCOC(=O)C([NH3+])c1ccccc1 | 223.4 |
| formyl | CSCOC(=O)C(N)C=O | CSCOC(=O)C([NH3+])C=O | 218.1 |
| nitro | CSCOC(=O)C(N)[N+](=O)[O-] | CSCOC(=O)C([NH3+])[N+](=O)[O-] | 202.3 |
| H | CSCOC(=O)CN | CSCOC(=O)C[NH3+] | 217.2 |
| methylsulfonyl | CSCOC(=O)C(N)S(C)(=O)=O | CSCOC(=O)C([NH3+])S(C)(=O)=O | 209.1 |
| amino | CSCOC(=O)C(N)N | CSCOC(=O)C(N)[NH3+] | 220.6 |
| carbamoyl | CSCOC(=O)C(N)C(N)=O | CSCOC(=O)C([NH3+])C(N)=O | 221.9 |
| tert-butyl | CSCOC(=O)C(N)C(C)(C)C | CSCOC(=O)C([NH3+])C(C)(C)C | 223.9 |
| hydroxy | CSCOC(=O)C(N)O | CSCOC(=O)C([NH3+])O | 212.5 |
| cyano | CSCOC(=O)C(N)C#N | CSCOC(=O)C([NH3+])C#N | 204.0 |
| methoxy | COC(N)C(=O)OCSC | COC([NH3+])C(=O)OCSC | 216.9 |